# Reaction enthalpies from bond strengths, computed (gas phase, 298.15 K, bond dissociation enthalpies in kJ/mol, ±2 kJ/mol)

CNc1ncc(Cl)nn1 + OO -> O + CNc1nnc(Cl)c(O)n1
Broken: H-C in CNc1ncc(Cl)nn1 442.5, O-O in OO 209.5
Formed: H-O in O 496.4, C-O in CNc1nnc(Cl)c(O)n1 475.8
ΔH = 652.0 - 972.2 = -320.2 kJ/mol

CNc1nccnc1C(=O)O + Br -> CNBr + O=C(O)c1cnccn1
Broken: N-C in CNc1nccnc1C(=O)O 465.9, Br-H in Br 364.7
Formed: N-Br in CNBr 207.0, C-H in O=C(O)c1cnccn1 460.6
ΔH = 830.6 - 667.6 = 163.0 kJ/mol